## Isomers (computed, gas phase, 298.15 K)

### C12H17N7O2 (±0.3 kcal/mol)

isomer: ΔH relative to the lowest isomer listed (kcal/mol)
OCCc1cc(NCc2cnn[nH]2)nc(CC/C=N\O)n1: 0.0
OCCc1cc(NCc2cnn[nH]2)nc(CC/C=N/O)n1: 1.0

### C2H4O4S (±0.17 kcal/mol)

CS(=O)(=O)/C=[O+]\[O-]: 0.0
CS(=O)(=O)/C=[O+]/[O-]: 1.1

### C6H10O2 (±0.18 kcal/mol)

C/C(C=O)=C\CCO: 0.0
C/C(C=O)=C/CCO: 2.2

### C8H14O5 (±0.6 kcal/mol)

CC(=O)O[C@@H](CCCO)CC(=O)O: 0.0
CC(=O)OC[C@@H](CCO)OC(C)=O: 6.4
CC(=O)C[C@@H](O)[C@@H](O)COC(C)=O: 12.2
CO[C@@](O)(COC(C)=O)CC(C)=O: 17.5
COC[C@@H](CC(=O)OC)OC(C)=O: 20.9